**Computed conformers (gas phase, atoms numbered as in the SMILES, hydrogens last, ±0.4 kJ/mol)**

Sc1nccc2n[nH]nc12

| conformer | shape | relative energy (kJ/mol) |
| --- | --- | --- |
| 1 | H11-S1-C2-N3 -180° | 0.0 |
| 2 | H11-S1-C2-N3 0° | 1.6 |

FC(F)(F)[C@]12CCNC[C@H]1CC2

| conformer | shape | relative energy (kJ/mol) |
| --- | --- | --- |
| 1 | F1-C2-C5-C6 -61° | 0.0 |
| 2 | F1-C2-C5-C6 -57° | 8.7 |
| 3 | F1-C2-C5-C6 63° | 10.5 |
| 4 | F1-C2-C5-C6 -56° | 15.4 |
| 5 | F1-C2-C5-C6 -62° | 20.8 |